Conformers of CC(=O)OCCC(F)F, computed (gas phase, atoms numbered as in the SMILES, hydrogens last, ±0.1 kcal/mol)

conformer	shape	energy above the lowest (kcal/mol)
1	C1-C2-O4-C5 -180°; C2-O4-C5-C6 178°; O4-C5-C6-C7 64°; C5-C6-C7-F8 179°	0.00
2	C1-C2-O4-C5 180°; C2-O4-C5-C6 -83°; O4-C5-C6-C7 -62°; C5-C6-C7-F8 -62°	0.00
3	C1-C2-O4-C5 180°; C2-O4-C5-C6 -82°; O4-C5-C6-C7 177°; C5-C6-C7-F8 60°	0.68
4	C1-C2-O4-C5 -178°; C2-O4-C5-C6 -94°; O4-C5-C6-C7 83°; C5-C6-C7-F8 66°	1.10
5	C1-C2-O4-C5 179°; C2-O4-C5-C6 178°; O4-C5-C6-C7 -178°; C5-C6-C7-F8 179°	1.15

17
CC(=O)OCCC(F)F conformer 1, 0.00 kcal/mol
C 0.841 1.176 2.513
C 1.280 0.702 1.160
O 2.365 0.873 0.672
O 0.287 0.036 0.533
C 0.628 -0.456 -0.773
C -0.574 -1.213 -1.285
C -1.776 -0.328 -1.471
F -2.815 -1.062 -1.949
F -1.506 0.632 -2.399
H 0.546 0.323 3.121
H -0.026 1.826 2.412
H 1.656 1.709 2.987
H 1.499 -1.102 -0.697
H 0.881 0.384 -1.418
H -0.340 -1.663 -2.250
H -0.841 -2.009 -0.591
H -2.104 0.173 -0.563

17
CC(=O)OCCC(F)F conformer 2, 0.00 kcal/mol
C 1.026 2.544 0.570
C 1.115 1.205 -0.096
O 1.560 0.995 -1.194
O 0.617 0.237 0.702
C 0.652 -1.092 0.155
C -0.534 -1.340 -0.752
C -1.842 -1.243 -0.017
F -1.903 -2.203 0.949
F -2.871 -1.476 -0.874
H 1.496 2.505 1.549
H -0.021 2.805 0.717
H 1.507 3.289 -0.054
H 0.628 -1.749 1.019
H 1.581 -1.230 -0.391
H -0.534 -0.623 -1.572
H -0.466 -2.342 -1.176
H -2.014 -0.283 0.465

17
CC(=O)OCCC(F)F conformer 3, 0.68 kcal/mol
C -2.059 0.075 -2.306
C -1.086 -0.435 -1.287
O -1.194 -1.461 -0.667
O -0.051 0.417 -1.141
C 0.938 0.019 -0.183
C 0.496 0.378 1.223
C 1.495 -0.092 2.241
F 2.710 0.482 2.006
F 1.110 0.291 3.485
H -2.477 1.021 -1.965
H -2.851 -0.652 -2.443
H -1.547 0.261 -3.247
H 1.114 -1.051 -0.275
H 1.836 0.562 -0.461
H 0.384 1.457 1.325
H -0.457 -0.100 1.442
H 1.639 -1.172 2.252

17
CC(=O)OCCC(F)F conformer 4, 1.10 kcal/mol
C 2.623 0.990 -0.297
C 1.467 0.167 0.183
O 1.433 -1.036 0.225
O 0.441 0.955 0.558
C -0.721 0.296 1.094
C -1.756 0.024 0.020
C -1.497 -1.223 -0.784
F -1.625 -2.313 0.018
F -2.447 -1.330 -1.755
H 3.464 0.339 -0.507
H 2.335 1.525 -1.200
H 2.891 1.729 0.454
H -0.420 -0.620 1.596
H -1.118 0.998 1.821
H -2.734 -0.103 0.487
H -1.816 0.875 -0.657
H -0.520 -1.274 -1.256